Acidities (calculated, gas phase, 298.15 K, ±0.5 kcal/mol)

O=C=C(CC1CO1)C(=O)O:

ion formed,atom,deprotonation enthalpy (kcal/mol)
O=C=C(CC1CO1)C(=O)[O-],O,334.5

O=C=C(CCO)Cc1ccco1:

ion formed,atom,deprotonation enthalpy (kcal/mol)
O=C=C(CC[O-])Cc1ccco1,O,365.2

O=C=C(CO)c1cccs1:

ion formed,atom,deprotonation enthalpy (kcal/mol)
O=C=C(C[O-])c1cccs1,O,357.2

O=C=C(CS)CC(=O)O:

ion formed,atom,deprotonation enthalpy (kcal/mol)
O=C=C(C[S-])CC(=O)O,S,328.9
O=C=C(CS)CC(=O)[O-],O,333.3
O=C=C([CH-]C(=O)O)CS,C,351.5

O=C=C(C[N+](=O)[O-])C1CCC1:

ion formed,atom,deprotonation enthalpy (kcal/mol)
O=C=C([CH-][N+](=O)[O-])C1CCC1,C,347.3